Geometry, calculated (isolated molecules, Å, at the energy minimum)

36
C10H12N8O5S
C -2.085 0.474 0.752
O 3.739 -0.543 1.933
C 4.172 1.312 0.403
N -1.542 -0.075 -2.714
C -0.563 0.556 0.838
C 2.458 -0.633 1.719
H -0.294 -4.026 -2.408
H -4.371 2.704 0.960
H 4.768 1.610 -0.459
O -1.683 -3.919 -3.818
C 1.284 -0.762 1.483
O -2.649 1.660 0.950
H -2.379 -1.528 -3.929
N 0.589 2.694 1.445
O -2.665 -0.545 0.488
N -1.203 -3.593 -2.522
S 0.023 1.064 -0.866
H 5.525 -0.247 1.053
N 0.185 2.744 3.585
N -1.794 -1.343 -3.136
N -0.069 -0.704 1.319
C -1.092 -2.214 -2.402
C -4.071 1.685 0.752
N 0.741 3.350 2.647
N -0.353 -1.594 -1.510
H -4.301 1.413 -0.274
H -4.554 0.990 1.433
H 3.120 1.424 0.146
C -0.673 -0.281 -1.741
C -0.108 1.648 1.753
C 4.486 -0.118 0.763
H -0.450 -1.464 0.768
H -2.436 -4.486 -3.629
H 4.249 -0.802 -0.052
H 4.405 1.976 1.233
O -0.410 1.575 3.037
SMILES: CCOC#CN[C@@](Sc1n[nH]c(NO)n1)(C(=O)OC)c1nnno1

15
C7H4N2O2
N -0.154 -0.472 1.129
C 0.853 1.425 0.087
C -1.302 -2.181 -0.123
C -0.535 -0.886 -0.082
O -1.502 -2.733 1.073
O -1.695 -2.664 -1.148
C -0.262 -0.201 -1.259
H -1.085 -2.145 1.726
C 0.448 0.984 -1.173
C 0.529 0.665 1.212
C 1.595 2.641 0.240
H 0.832 0.990 2.198
H 0.691 1.560 -2.054
H -0.608 -0.605 -2.197
N 2.196 3.622 0.369
SMILES: N#Cc1ccc(C(=O)O)nc1